**Computed conformers (isolated molecules, atoms numbered as in the SMILES, hydrogens last, from a machine-learned potential, ±0.4 kJ/mol)**

C#C[C@H]1CCC[C@@H](P(=O)(OC)OC)C1

conformer: shape, relative energy (kJ/mol)
1: C6-C7-P8-O9 -53°; C7-P8-O10-C11 96°; C7-P8-O12-C13 -173°; C2 on C3 equatorial; P8 on C7 equatorial, 0.0
2: C6-C7-P8-O9 62°; C7-P8-O10-C11 -175°; C7-P8-O12-C13 110°; C2 on C3 equatorial; P8 on C7 equatorial, 0.1
3: C6-C7-P8-O9 -56°; C7-P8-O10-C11 -109°; C7-P8-O12-C13 177°; C2 on C3 equatorial; P8 on C7 equatorial, 0.2
4: C6-C7-P8-O9 -55°; C7-P8-O10-C11 -108°; C7-P8-O12-C13 178°; C2 on C3 equatorial; P8 on C7 equatorial, 0.2
5: C6-C7-P8-O9 -179°; C7-P8-O10-C11 -175°; C7-P8-O12-C13 108°; C2 on C3 equatorial; P8 on C7 equatorial, 0.3

C#C[C@H]1CCC[C@H](P(C)(C)=O)C1

1: C6-C7-P8-C9 172°; C2 on C3 axial; P8 on C7 equatorial, 0.0
2: C6-C7-P8-C9 -77°; C2 on C3 axial; P8 on C7 equatorial, 3.0
3: C6-C7-P8-C9 60°; C2 on C3 axial; P8 on C7 equatorial, 3.6
4: C6-C7-P8-C9 60°, 23.5
5: C6-C7-P8-C9 179°, 25.2